**Conformers, calculated (isolated molecules, atoms numbered as in the SMILES, hydrogens last, machine-learned potential, ±0.4 kJ/mol)**

CCCNS(=O)(=O)c1cccc(NC(C)=O)c1

conformer: shape, ΔE (kJ/mol)
1: C1-C2-C3-N4 -179°; C2-C3-N4-S5 -167°; C3-N4-S5-O6 52°; N4-S5-C8-C9 86°; C11-C12-N13-C14 -3°, 0.00
2: C1-C2-C3-N4 -65°; C2-C3-N4-S5 162°; C3-N4-S5-O6 177°; N4-S5-C8-C9 -86°; C11-C12-N13-C14 6°, 0.17
3: C1-C2-C3-N4 -179°; C2-C3-N4-S5 -168°; C3-N4-S5-O6 52°; N4-S5-C8-C9 86°; C11-C12-N13-C14 0°, 0.27
4: C1-C2-C3-N4 62°; C2-C3-N4-S5 165°; C3-N4-S5-O6 -54°; N4-S5-C8-C9 81°; C11-C12-N13-C14 0°, 0.27
5: C1-C2-C3-N4 65°; C2-C3-N4-S5 -162°; C3-N4-S5-O6 55°; N4-S5-C8-C9 115°; C11-C12-N13-C14 -160°, 1.82

C[Si](C)(C)c1cc(F)cc(B(O)O)c1N

1: C1-Si2-C5-C6 1°; C9-C10-B11-O12 -164°; C10-B11-O12-H27 -1°; C10-B11-O13-H28 -177°; C10-C14-N15-H29 73°, 0.00
2: C1-Si2-C5-C6 -125°; C9-C10-B11-O12 163°; C10-B11-O12-H27 179°; C10-B11-O13-H28 -5°; C10-C14-N15-H29 150°; hydrogen bond N15-H···O12 1.97 Å, 1.68
3: C1-Si2-C5-C6 7°; C9-C10-B11-O12 48°; C10-B11-O12-H27 6°; C10-B11-O13-H28 10°; C10-C14-N15-H29 -11°, 21.97

Cc1ccc(COCOC(F)(F)F)cc1

1: C4-C5-C6-O7 -70°; C5-C6-O7-C8 -61°; C6-O7-C8-O9 -64°; O7-C8-O9-C10 -67°; C8-O9-C10-F11 75°, 0.00
2: C4-C5-C6-O7 -57°; C5-C6-O7-C8 -68°; C6-O7-C8-O9 -74°; O7-C8-O9-C10 142°; C8-O9-C10-F11 177°, 2.69
3: C4-C5-C6-O7 57°; C5-C6-O7-C8 67°; C6-O7-C8-O9 74°; O7-C8-O9-C10 -141°; C8-O9-C10-F11 64°, 2.71
4: C4-C5-C6-O7 127°; C5-C6-O7-C8 176°; C6-O7-C8-O9 -67°; O7-C8-O9-C10 -74°; C8-O9-C10-F11 -173°, 4.65
5: C4-C5-C6-O7 139°; C5-C6-O7-C8 177°; C6-O7-C8-O9 67°; O7-C8-O9-C10 78°; C8-O9-C10-F11 174°, 5.94

C#CC[C@@H]1NC(=O)[C@@H]1C#N

1: C2-C3-C4-N5 -65°, 0.00
2: C2-C3-C4-N5 178°, 4.19
3: C2-C3-C4-N5 42°, 8.23

16
C#CC[C@@H]1NC(=O)[C@@H]1C#N conformer 1, 0.00 kJ/mol
C 2.552 -0.845 -1.921
C 1.606 -0.212 -1.524
C 0.459 0.515 -0.987
C 0.314 0.242 0.502
N -0.006 -1.144 0.833
C -1.241 -0.903 1.360
O -2.105 -1.593 1.812
C -1.046 0.632 1.158
C -2.013 1.299 0.309
N -2.760 1.825 -0.400
H 3.384 -1.388 -2.295
H -0.450 0.209 -1.507
H 0.583 1.587 -1.150
H 1.177 0.622 1.047
H 0.490 -2.001 0.657
H -0.943 1.156 2.106

16
C#CC[C@@H]1NC(=O)[C@@H]1C#N conformer 2, 4.19 kJ/mol
C -2.343 0.085 2.092
C -1.640 0.552 1.232
C -0.739 1.076 0.210
C 0.608 0.376 0.274
N 1.570 0.798 -0.745
C 1.760 -0.436 -1.300
O 2.475 -0.859 -2.159
C 0.708 -1.058 -0.333
C -0.484 -1.584 -0.971
N -1.436 -1.977 -1.496
H -2.980 -0.321 2.838
H -1.176 0.943 -0.782
H -0.590 2.146 0.362
H 1.008 0.414 1.286
H 2.114 1.640 -0.843
H 1.144 -1.796 0.335

16
C#CC[C@@H]1NC(=O)[C@@H]1C#N conformer 3, 8.23 kJ/mol
C 1.087 0.519 -2.265
C 0.114 0.078 -1.710
C -1.049 -0.418 -0.979
C -1.012 -0.053 0.503
N -0.576 1.313 0.804
C 0.644 0.962 1.320
O 1.609 1.576 1.660
C 0.227 -0.539 1.315
C 1.117 -1.509 0.708
N 1.797 -2.313 0.231
H 1.954 0.885 -2.756
H -1.958 -0.004 -1.417
H -1.115 -1.503 -1.071
H -1.961 -0.312 0.970
H -0.839 2.183 0.369
H -0.039 -0.864 2.319